Computed acidities of CN(C)C1CCCC(C#N)O1 (isolated molecules, 298.15 K, ±0.5 kcal/mol)

ion formed: atom | deprotonation enthalpy (kcal/mol)
- CN(C)C1CCC[C-](C#N)O1: C | 373.8